**Calculated geometry (isolated molecules, Å, at the energy minimum)**

O=C(O)c1cccnc1[N+](=O)[O-], C6H4N2O4

16
C6H4N2O4
O -0.541 2.446 -1.398
C 0.073 1.835 -0.564
O 1.008 2.377 0.224
C -0.097 0.373 -0.338
C -0.630 -0.386 -1.375
C -0.775 -1.755 -1.213
C -0.380 -2.326 -0.011
N 0.121 -1.617 1.004
C 0.242 -0.321 0.821
N 0.725 0.394 2.019
O -0.092 1.107 2.579
O 1.874 0.195 2.359
H 1.036 3.321 0.024
H -0.916 0.117 -2.287
H -1.182 -2.370 -2.001
H -0.467 -3.390 0.157

Rotational constants (GHz): 1.205, 1.095, 0.631

O=C(O)c1ncccc1Cc1ccccc1, C13H11NO2

27
C13H11NO2
O 2.371 -1.445 -2.315
C 3.030 -0.950 -1.439
O 4.363 -0.999 -1.434
C 2.452 -0.223 -0.251
N 3.387 0.240 0.588
C 3.006 0.896 1.680
C 1.669 1.114 1.976
C 0.704 0.634 1.103
C 1.074 -0.057 -0.051
C 0.039 -0.595 -1.018
C -1.380 -0.311 -0.611
C -2.019 0.859 -1.019
C -3.323 1.134 -0.621
C -4.006 0.238 0.195
C -3.379 -0.934 0.606
C -2.076 -1.204 0.204
H 4.640 -0.528 -0.625
H 3.794 1.252 2.329
H 1.390 1.648 2.873
H -0.344 0.794 1.314
H 0.190 -1.669 -1.126
H 0.238 -0.182 -2.007
H -1.492 1.556 -1.658
H -3.807 2.042 -0.951
H -5.020 0.448 0.503
H -3.906 -1.639 1.233
H -1.592 -2.119 0.521

Rotational constants (GHz): 1.095, 0.309, 0.263

O=Cc1cccnc1Cc1ccccc1, C13H11NO

26
C13H11NO
O 1.456 -2.522 -1.932
C 1.270 -1.743 -1.023
C 1.551 -0.291 -1.136
C 2.027 0.205 -2.347
C 2.276 1.560 -2.467
C 2.035 2.367 -1.361
N 1.587 1.910 -0.189
C 1.351 0.597 -0.069
C 0.829 0.152 1.274
C -0.651 -0.158 1.255
C -1.139 -1.333 1.823
C -2.502 -1.614 1.815
C -3.393 -0.718 1.236
C -2.914 0.458 0.667
C -1.553 0.736 0.676
H 0.870 -2.096 -0.062
H 2.187 -0.486 -3.164
H 2.646 1.989 -3.386
H 2.210 3.433 -1.412
H 1.028 0.967 1.969
H 1.376 -0.722 1.630
H -0.449 -2.034 2.274
H -2.864 -2.532 2.255
H -4.451 -0.935 1.225
H -3.601 1.159 0.215
H -1.183 1.651 0.232

Rotational constants (GHz): 1.052, 0.419, 0.351

O=Cc1ncccc1Cc1ccccc1, C13H11NO

26
C13H11NO
O -0.574 0.947 -3.623
C 0.379 1.600 -3.264
C 0.989 1.569 -1.907
N 2.034 2.403 -1.809
C 2.670 2.478 -0.644
C 2.292 1.732 0.464
C 1.209 0.871 0.354
C 0.521 0.766 -0.852
C -0.666 -0.161 -1.018
C -1.012 -0.935 0.223
C -1.904 -0.415 1.159
C -2.205 -1.115 2.323
C -1.613 -2.350 2.565
C -0.724 -2.880 1.636
C -0.428 -2.176 0.474
H 0.894 2.302 -3.939
H 3.510 3.159 -0.598
H 2.834 1.826 1.394
H 0.896 0.280 1.204
H -0.462 -0.845 -1.842
H -1.524 0.427 -1.344
H -2.368 0.546 0.973
H -2.902 -0.699 3.037
H -1.847 -2.897 3.467
H -0.265 -3.843 1.813
H 0.265 -2.592 -0.248

Rotational constants (GHz): 1.173, 0.370, 0.312

O=[N+]([O-])c1cccnc1C1CC1, C8H8N2O2

20
C8H8N2O2
O -2.086 -1.101 -1.604
N -1.839 -1.558 -0.498
O -2.231 -2.641 -0.084
C -1.046 -0.743 0.426
C -1.416 -0.792 1.760
C -0.723 -0.003 2.658
C 0.318 0.776 2.164
N 0.693 0.789 0.889
C 0.029 0.042 -0.006
C 0.538 0.078 -1.392
C 2.020 0.298 -1.597
C 1.064 1.395 -1.917
H -2.231 -1.433 2.062
H -0.977 0.014 3.707
H 0.884 1.417 2.827
H 0.035 -0.551 -2.104
H 2.476 -0.244 -2.411
H 2.612 0.410 -0.702
H 1.025 2.223 -1.227
H 0.856 1.622 -2.951

Rotational constants (GHz): 1.248, 0.956, 0.583

O=[N+]([O-])c1ncccc1Br, C5H3BrN2O2

13
C5H3BrN2O2
O 2.776 1.264 0.263
N 1.697 1.346 0.823
O 1.392 2.121 1.712
C 0.649 0.413 0.375
N 0.614 -0.729 1.025
C -0.322 -1.606 0.654
C -1.230 -1.353 -0.366
C -1.169 -0.139 -1.037
C -0.199 0.779 -0.660
Br -0.044 2.437 -1.518
H -0.337 -2.540 1.197
H -1.971 -2.092 -0.632
H -1.855 0.099 -1.836

Rotational constants (GHz): 1.275, 0.931, 0.585